# Computed tautomers (isolated molecules, 298.15 K, ±0.7 to 1.7 kJ/mol)

tautomer A	tautomer B	ΔH (A to B) (kJ/mol)	ΔG (A to B) (kJ/mol)	B at equilibrium (%)
S=CCC1CCC1	SC=CC1CCC1	-5	-7	94
CNC(=O)OCCl	CN=C(O)OCCl	81	81	<1
N#CC(O)CC(=O)O	N#CC(O)C=C(O)O	103	102	<1
CC(=O)OC(C)(O)C#N	C=C(O)OC(C)(O)C#N	115	117	<1
C[Si](C)(C)C1CC1=O	C[Si](C)(C)C1C=C1O	119	116	<1
C[Si](C)(C)C1CC1=O	C[Si](C)(C)C1=C(O)C1	78	75	<1
O=CS	OC=S	13	15	<1